# Geometry and vibrations, computed (isolated molecules, Å, at the energy minimum)

## O=C(CC1CC1)NO, C5H9NO2

Frequencies (harmonic, cm-1): 32, 69, 135, 247, 300, 329, 384, 413, 432, 489, 646, 758, 778, 819, 852, 899, 960, 982, 1016, 1052, 1066, 1079, 1137, 1147, 1202, 1222, 1241, 1298, 1331, 1418, 1442, 1473, 1484, 1521, 1562, 1736, 3044, 3097, 3141, 3148, 3186, 3230, 3243, 3573, 3625
Zero-point energy: 89.0 kcal/mol
Entropy at 298.15 K (vibrations below 60 cm^-1 counted as 60): 377.9 J/(mol K)
Rotational constants (GHz): 4.786, 1.081, 1.016

17
C5H9NO2
H 1.0881 0.0123 -1.7192
H 1.0707 -3.0692 1.1381
H -0.7394 1.2930 1.3145
C 0.6847 0.0722 -0.7077
N 1.6393 -1.3156 1.0441
H -2.3990 0.8314 0.7312
H -1.4008 -0.2406 -1.2846
C -1.3858 1.0937 0.4713
O 0.3773 -2.3133 -0.5094
C -1.1580 1.8975 -0.7819
C -0.7743 0.4498 -0.7390
H 1.2582 0.8269 -0.1654
H -0.3609 2.6265 -0.7690
O 1.6228 -2.5276 1.7342
H 1.6377 -0.5353 1.6801
C 0.8591 -1.2793 -0.0698
H -2.0196 2.1774 -1.3675

## O=C(CCc1ccccc1)NO, C9H11NO2

Frequencies (harmonic, cm-1): 26, 39, 52, 120, 153, 248, 301, 349, 370, 411, 422, 454, 501, 509, 565, 628, 641, 714, 741, 766, 782, 863, 908, 942, 950, 991, 1000, 1008, 1018, 1020, 1050, 1083, 1106, 1161, 1175, 1200, 1213, 1234, 1296, 1331, 1352, 1366, 1369, 1439, 1487, 1488, 1499, 1534, 1561, 1632, 1654, 1734, 3058, 3060, 3111, 3121, 3165, 3177, 3188, 3198, 3210, 3571, 3592
Zero-point energy: 118.5 kcal/mol
Entropy at 298.15 K (vibrations below 60 cm^-1 counted as 60): 436.0 J/(mol K)
Rotational constants (GHz): 1.489, 0.691, 0.584

23
C9H11NO2
C -1.9583 0.3245 2.1134
C -0.6515 0.7921 2.1903
H 0.0864 -0.9699 -2.1999
O 2.9018 -0.3438 -0.6609
C 1.8101 -0.8225 -0.9359
H -0.1878 0.9477 3.1540
H 2.8462 -1.6387 0.7821
H -3.5651 -0.2290 0.8002
H -2.5162 0.1185 3.0155
H 1.0849 1.4155 1.0901
O 2.1299 -2.3009 0.8212
H -2.2919 0.2434 -1.2582
H -0.3461 1.4805 -2.2688
H 0.3823 -2.0064 -0.0883
C -2.5468 0.1271 0.8683
N 1.3689 -1.9363 -0.2902
C 0.2857 1.0675 -1.4827
C -1.8277 0.3941 -0.2911
C -0.5147 0.8634 -0.2255
C 0.8830 -0.2591 -1.9768
H 1.4645 -0.0974 -2.8830
C 0.0647 1.0591 1.0279
H 1.0977 1.7706 -1.3017

## O=C(C[N+](=O)[O-])NO, C2H4N2O4

Frequencies (harmonic, cm-1): 49, 65, 191, 215, 298, 385, 430, 433, 481, 565, 644, 716, 788, 946, 988, 1007, 1109, 1223, 1286, 1338, 1408, 1449, 1467, 1590, 1621, 1729, 3108, 3194, 3599, 3630
Zero-point energy: 51.4 kcal/mol
Entropy at 298.15 K (vibrations below 60 cm^-1 counted as 60): 369.9 J/(mol K)
Rotational constants (GHz): 4.157, 1.348, 1.106

12
C2H4N2O4
O -2.4154 0.8878 -0.4651
H 1.7653 0.6674 -0.0353
O 1.4756 -2.0086 1.2274
H 1.5659 -0.8952 -0.8730
C -0.2069 0.2728 -0.7386
N -1.2704 0.3230 0.0735
O -0.2869 0.5693 -1.9220
H -2.1302 1.0706 -1.3798
N 1.0349 -0.8796 1.1465
O 0.5392 -0.2428 2.0710
H -1.1911 0.4319 1.0714
C 1.1199 -0.1966 -0.1759

## O=C(Cc1ccco1)NO, C6H7NO3

Frequencies (harmonic, cm-1): 41, 62, 104, 220, 250, 301, 337, 398, 456, 492, 598, 609, 645, 698, 747, 772, 828, 884, 898, 916, 959, 981, 1032, 1090, 1102, 1171, 1195, 1241, 1286, 1296, 1335, 1421, 1438, 1460, 1554, 1580, 1653, 1726, 3060, 3128, 3261, 3272, 3296, 3575, 3625
Zero-point energy: 81.5 kcal/mol
Entropy at 298.15 K (vibrations below 60 cm^-1 counted as 60): 396.3 J/(mol K)
Rotational constants (GHz): 3.043, 0.814, 0.707

17
C6H7NO3
C -1.5380 -0.7354 2.1253
H -0.1432 -1.4754 -1.6675
H -1.8770 -1.1875 3.0398
H -0.9293 -2.4548 0.7970
C -0.2080 -0.4452 -1.3244
N 1.6942 0.8404 -0.4794
C 1.1636 0.1664 -1.5238
C -1.4965 0.5886 1.8552
H -0.8807 0.0764 -2.0078
C -0.7463 -0.4252 0.0579
O -1.0171 0.8042 0.5954
C -1.0461 -1.3972 0.9527
H 1.1058 1.3244 0.1789
O 1.7945 0.0425 -2.5645
H -1.7606 1.4676 2.4123
O 2.8634 1.5405 -0.7612
H 3.0212 1.2699 -1.6861

## CC(=O)OCC(=O)O, C4H6O4

Frequencies (harmonic, cm-1): 49, 58, 92, 106, 283, 310, 368, 486, 506, 597, 625, 649, 708, 857, 887, 1009, 1061, 1074, 1127, 1172, 1269, 1305, 1338, 1411, 1441, 1469, 1481, 1488, 1814, 1846, 3069, 3092, 3145, 3151, 3186, 3776
Zero-point energy: 66.2 kcal/mol
Entropy at 298.15 K (vibrations below 60 cm^-1 counted as 60): 384.7 J/(mol K)
Rotational constants (GHz): 4.677, 1.256, 1.233

14
C4H6O4
H -2.0568 0.9971 -0.0967
O 0.8354 1.8856 0.2846
H -0.0587 -2.7651 1.3513
O -0.4430 2.6581 -1.3960
H 0.2088 3.3688 -1.3533
O -0.7033 -0.3760 0.4816
C 0.7649 -2.0871 1.1380
H -1.1914 0.2282 -1.4446
C 0.3557 -1.1192 0.0741
H 1.6315 -2.6445 0.8031
C -0.1035 1.7653 -0.4487
O 0.8606 -0.9927 -1.0084
C -1.0942 0.6236 -0.4360
H 0.9939 -1.5421 2.0509

## CS(=O)(=O)CC(=O)O, C3H6O4S

Frequencies (harmonic, cm-1): 52, 79, 152, 196, 250, 289, 359, 401, 458, 495, 563, 630, 689, 738, 826, 910, 919, 986, 992, 1117, 1195, 1222, 1266, 1358, 1387, 1401, 1452, 1461, 1468, 1812, 3065, 3096, 3168, 3172, 3186, 3762
Zero-point energy: 63.7 kcal/mol
Entropy at 298.15 K (vibrations below 60 cm^-1 counted as 60): 383.5 J/(mol K)
Rotational constants (GHz): 3.236, 1.271, 1.146

14
C3H6O4S
C -0.9079 1.4048 -0.8914
H -0.5738 1.3177 -1.9210
H -0.4162 -2.7539 1.7858
O -1.2282 -1.6476 -0.0488
O 0.0129 1.2239 1.5345
H -1.2362 2.4201 -0.6812
O 0.3149 -2.1989 1.4833
C -0.1273 -1.5199 0.4192
H 1.8722 -0.6954 0.3860
C 0.9156 -0.5771 -0.1166
H -1.6878 0.6854 -0.6613
H 1.0315 -0.7101 -1.1895
S 0.4639 1.1308 0.1794
O 1.5662 1.9201 -0.2781